Bond strengths of CC(S)CC(C)(C)C, computed (isolated molecules, 298.15 K, ±1.9 kJ/mol):

| bond | radicals formed | bond dissociation enthalpy (kJ/mol) |
| --- | --- | --- |
| C-H | [CH2]C(C)(C)CC(C)S + [H] | 421 |
| C-H | [CH2]C(S)CC(C)(C)C + [H] | 416 |
| C-H | CC(S)[CH]C(C)(C)C + [H] | 403 |
| C-H | C[C](S)CC(C)(C)C + [H] | 378 |
| S-H | CC([S])CC(C)(C)C + [H] | 362 |
| C-C | C[C](C)CC(C)S + [CH3] | 352 |
| C-C | [CH2]C(C)S + C[C](C)C | 347 |
| C-C | [CH3] + CC(C)(C)C[CH]S | 339 |
| C-C | C[CH]S + [CH2]C(C)(C)C | 339 |
| C-S | C[CH]CC(C)(C)C + [SH] | 299 |